Conformers, calculated (isolated molecules, atoms numbered as in the SMILES, hydrogens last, machine-learned potential, ±0.4 kJ/mol)

**C1CC[C@@H]2CO[C@@H]3CNC[C@@]23OC1**

conformer,shape,relative energy (kJ/mol)
1,differs in other angles,0.0
2,differs in other angles,5.5
3,differs in other angles,15.9

**C1CC[C@@H]2CO[C@@H]3CNC[C@]23OC1**

conformer,shape,relative energy (kJ/mol)
1,differs in other angles,0.0
2,differs in other angles,0.4
3,differs in other angles,5.8

**C1CC[C@@H]2CO[C@@H]3CNCC[C@@]23CC1**

conformer,shape,relative energy (kJ/mol)
1,O6 on C7 equatorial; C13 on C12 axial; C4 on C12 equatorial,0.0
2,O6 on C7 equatorial; C13 on C12 axial; C4 on C12 equatorial,21.9
3,differs in other angles,24.5
4,differs in other angles,27.0